Geometry of CC(=O)CNS(=O)(=O)CNC(C)=O, C6H12N2O4S (computed, isolated molecules, Å, at the energy minimum):

Rotational constants (GHz): 0.949, 0.620, 0.464

25
CC(=O)CNS(=O)(=O)CNC(C)=O C6H12N2O4S
C -0.9390 -2.8705 0.6418
C -1.1967 -1.5599 -0.0333
O -2.0214 -0.7622 0.3580
C -0.3464 -1.2537 -1.2526
N -0.6211 0.0961 -1.6977
S 0.5557 1.0899 -2.1831
O -0.0722 2.3492 -2.4304
O 1.3381 0.4212 -3.1697
C 1.6482 1.3401 -0.7774
N 0.9316 1.7743 0.3810
C 0.5798 0.8855 1.3563
C -0.3364 1.4113 2.4240
O 0.9762 -0.2693 1.3446
H -0.0519 -2.7412 1.2634
H -1.7828 -3.1395 1.2688
H -0.7344 -3.6564 -0.0834
H -0.5829 -1.9794 -2.0338
H 0.6997 -1.3952 -0.9770
H -1.3543 0.5483 -1.1632
H 2.1516 0.4038 -0.5542
H 2.3711 2.0808 -1.1132
H 0.5025 2.6829 0.3664
H -0.4138 2.4960 2.4221
H -1.3221 0.9795 2.2519
H 0.0207 1.0683 3.3907